Bond strengths, computed (isolated molecules, 298.15 K, machine-learned potential, ±2 kJ/mol)

**CC(=O)Nc1cc(CN)ncn1**

{"bond": "C-H", "radicals_formed": "CC(=O)Nc1[c]c(CN)ncn1 + [H]", "bond_dissociation_enthalpy_kj_per_mol": 479.9}
{"bond": "C-N", "radicals_formed": "CC([NH])=O + NCc1c[c]ncn1", "bond_dissociation_enthalpy_kj_per_mol": 468.2}
{"bond": "N-H", "radicals_formed": "CC(=O)[N]c1cc(CN)ncn1 + [H]", "bond_dissociation_enthalpy_kj_per_mol": 457.2}
{"bond": "C-H", "radicals_formed": "CC(=O)Nc1cc(CN)n[c]n1 + [H]", "bond_dissociation_enthalpy_kj_per_mol": 454.4}
{"bond": "N-H", "radicals_formed": "CC(=O)Nc1cc(C[NH])ncn1 + [H]", "bond_dissociation_enthalpy_kj_per_mol": 419.6}
{"bond": "C-H", "radicals_formed": "[CH2]C(=O)Nc1cc(CN)ncn1 + [H]", "bond_dissociation_enthalpy_kj_per_mol": 412.7}
{"bond": "C-C", "radicals_formed": "CC(=O)Nc1c[c]ncn1 + [CH2]N", "bond_dissociation_enthalpy_kj_per_mol": 391.6}
{"bond": "C-N", "radicals_formed": "C[C]=O + [NH]c1cc(CN)ncn1", "bond_dissociation_enthalpy_kj_per_mol": 383.1}
{"bond": "C-C", "radicals_formed": "[CH3] + NCc1cc(N[C]=O)ncn1", "bond_dissociation_enthalpy_kj_per_mol": 373.9}
{"bond": "C-N", "radicals_formed": "[CH2]c1cc(NC(C)=O)ncn1 + [NH2]", "bond_dissociation_enthalpy_kj_per_mol": 318.9}
{"bond": "C-H", "radicals_formed": "CC(=O)Nc1cc([CH]N)ncn1 + [H]", "bond_dissociation_enthalpy_kj_per_mol": 316.4}

**CN(C)N1CCC(CN)CC1=O**

{"bond": "C-H", "radicals_formed": "CN(C)N1C[CH]C(CN)CC1=O + [H]", "bond_dissociation_enthalpy_kj_per_mol": 419.0}
{"bond": "N-H", "radicals_formed": "CN(C)N1CCC(C[NH])CC1=O + [H]", "bond_dissociation_enthalpy_kj_per_mol": 415.8}
{"bond": "C-H", "radicals_formed": "CN(C)N1CC[C](CN)CC1=O + [H]", "bond_dissociation_enthalpy_kj_per_mol": 409.0}
{"bond": "C-H", "radicals_formed": "[CH2]N(C)N1CCC(CN)CC1=O + [H]", "bond_dissociation_enthalpy_kj_per_mol": 401.3}
{"bond": "C-H", "radicals_formed": "CN(C)N1CCC(CN)[CH]C1=O + [H]", "bond_dissociation_enthalpy_kj_per_mol": 395.4}
{"bond": "C-H", "radicals_formed": "CN(C)N1CCC([CH]N)CC1=O + [H]", "bond_dissociation_enthalpy_kj_per_mol": 386.1}
{"bond": "C-H", "radicals_formed": "CN(C)N1[CH]CC(CN)CC1=O + [H]", "bond_dissociation_enthalpy_kj_per_mol": 382.7}
{"bond": "C-N", "radicals_formed": "[CH2]C1CCN(N(C)C)C(=O)C1 + [NH2]", "bond_dissociation_enthalpy_kj_per_mol": 360.7}
{"bond": "C-C", "radicals_formed": "CN(C)N1CC[CH]CC1=O + [CH2]N", "bond_dissociation_enthalpy_kj_per_mol": 343.8}
{"bond": "C-N", "radicals_formed": "[CH3] + C[N]N1CCC(CN)CC1=O", "bond_dissociation_enthalpy_kj_per_mol": 291.8}
{"bond": "N-N", "radicals_formed": "C[N]C + NCC1CC[N]C(=O)C1", "bond_dissociation_enthalpy_kj_per_mol": 286.1}

**CC1CCCC1C(=O)O**

{"bond": "C-O", "radicals_formed": "CC1CCCC1[C]=O + [OH]", "bond_dissociation_enthalpy_kj_per_mol": 456.3}
{"bond": "O-H", "radicals_formed": "CC1CCCC1C([O])=O + [H]", "bond_dissociation_enthalpy_kj_per_mol": 455.8}
{"bond": "C-H", "radicals_formed": "[CH2]C1CCCC1C(=O)O + [H]", "bond_dissociation_enthalpy_kj_per_mol": 426.3}
{"bond": "C-H", "radicals_formed": "CC1CC[CH]C1C(=O)O + [H]", "bond_dissociation_enthalpy_kj_per_mol": 411.3}
{"bond": "C-H", "radicals_formed": "CC1C[CH]CC1C(=O)O + [H]", "bond_dissociation_enthalpy_kj_per_mol": 407.4}
{"bond": "C-H", "radicals_formed": "CC1[CH]CCC1C(=O)O + [H]", "bond_dissociation_enthalpy_kj_per_mol": 406.6}
{"bond": "C-H", "radicals_formed": "C[C]1CCCC1C(=O)O + [H]", "bond_dissociation_enthalpy_kj_per_mol": 396.8}
{"bond": "C-C", "radicals_formed": "CC1[CH]CCC1 + O=[C]O", "bond_dissociation_enthalpy_kj_per_mol": 377.5}
{"bond": "C-H", "radicals_formed": "CC1CCC[C]1C(=O)O + [H]", "bond_dissociation_enthalpy_kj_per_mol": 373.2}
{"bond": "C-C", "radicals_formed": "[CH3] + O=C(O)C1[CH]CCC1", "bond_dissociation_enthalpy_kj_per_mol": 365.4}

**CCOC(=O)CBr**

{"bond": "C-H", "radicals_formed": "[CH2]COC(=O)CBr + [H]", "bond_dissociation_enthalpy_kj_per_mol": 430.8}
{"bond": "C-O", "radicals_formed": "CC[O] + O=[C]CBr", "bond_dissociation_enthalpy_kj_per_mol": 410.6}
{"bond": "C-H", "radicals_formed": "C[CH]OC(=O)CBr + [H]", "bond_dissociation_enthalpy_kj_per_mol": 410.5}
{"bond": "C-H", "radicals_formed": "CCOC(=O)[CH]Br + [H]", "bond_dissociation_enthalpy_kj_per_mol": 390.4}
{"bond": "C-C", "radicals_formed": "[CH3] + [CH2]OC(=O)CBr", "bond_dissociation_enthalpy_kj_per_mol": 379.9}
{"bond": "C-O", "radicals_formed": "[CH2]C + [O]C(=O)CBr", "bond_dissociation_enthalpy_kj_per_mol": 378.0}
{"bond": "C-C", "radicals_formed": "CCO[C]=O + [CH2]Br", "bond_dissociation_enthalpy_kj_per_mol": 372.4}
{"bond": "C-Br", "radicals_formed": "[CH2]C(=O)OCC + [Br]", "bond_dissociation_enthalpy_kj_per_mol": 263.8}

**CC(=O)ON=CC(F)F**

{"bond": "C-H", "radicals_formed": "CC(=O)ON=[C]C(F)F + [H]", "bond_dissociation_enthalpy_kj_per_mol": 447.7}
{"bond": "C-F", "radicals_formed": "CC(=O)ON=C[CH]F + [F]", "bond_dissociation_enthalpy_kj_per_mol": 439.0}
{"bond": "C-H", "radicals_formed": "[CH2]C(=O)ON=CC(F)F + [H]", "bond_dissociation_enthalpy_kj_per_mol": 412.5}
{"bond": "C-C", "radicals_formed": "[CH]=NOC(C)=O + F[CH]F", "bond_dissociation_enthalpy_kj_per_mol": 406.5}
{"bond": "C-C", "radicals_formed": "[CH3] + O=[C]ON=CC(F)F", "bond_dissociation_enthalpy_kj_per_mol": 391.1}
{"bond": "C-H", "radicals_formed": "CC(=O)ON=C[C](F)F + [H]", "bond_dissociation_enthalpy_kj_per_mol": 383.2}
{"bond": "C-O", "radicals_formed": "C[C]=O + [O]N=CC(F)F", "bond_dissociation_enthalpy_kj_per_mol": 303.9}
{"bond": "N-O", "radicals_formed": "CC([O])=O + [N]=CC(F)F", "bond_dissociation_enthalpy_kj_per_mol": 214.7}

**CC(C)(C)C#Cc1cnon1**

{"bond": "C-C", "radicals_formed": "[C]#CC(C)(C)C + [c]1cnon1", "bond_dissociation_enthalpy_kj_per_mol": 606.3}
{"bond": "C-C", "radicals_formed": "C[C](C)C + [C]#Cc1cnon1", "bond_dissociation_enthalpy_kj_per_mol": 522.7}
{"bond": "C-H", "radicals_formed": "CC(C)(C)C#Cc1[c]non1 + [H]", "bond_dissociation_enthalpy_kj_per_mol": 502.4}
{"bond": "C-H", "radicals_formed": "[CH2]C(C)(C)C#Cc1cnon1 + [H]", "bond_dissociation_enthalpy_kj_per_mol": 432.6}
{"bond": "C-C", "radicals_formed": "[CH3] + C[C](C)C#Cc1cnon1", "bond_dissociation_enthalpy_kj_per_mol": 311.8}